Computed enthalpies of homolysis (isolated molecules, 298.15 K, ±2 kJ/mol)

**COC(=O)N=CC=CC(C)=O**

bond: radicals formed; enthalpy of homolysis (kJ/mol)
- C-O: [CH3] (methyl radical) + CC(=O)C=CC=NC([O])=O; 366.0
- C-O: C[O] (methoxy radical) + CC(=O)C=CC=N[C]=O; 309.4
- C-N: CO[C]=O + CC(=O)C=CC=[N]; 349.2
- C-C: [CH]=NC(=O)OC + [CH]=CC(C)=O; 445.4
- C-C: [CH]=CC=NC(=O)OC + C[C]=O (acetyl radical); 402.3
- C-C: COC(=O)N=CC=C[C]=O + [CH3] (methyl radical); 359.1
- C-H: [CH2]OC(=O)N=CC=CC(C)=O + [H] (hydrogen atom); 415.9
- C-H: COC(=O)N=[C]C=CC(C)=O + [H] (hydrogen atom); 422.1
- C-H: COC(=O)N=C[C]=CC(C)=O + [H] (hydrogen atom); 447.8
- C-H: COC(=O)N=CC=[C]C(C)=O + [H] (hydrogen atom); 461.4
- C-H: [CH2]C(=O)C=CC=NC(=O)OC + [H] (hydrogen atom); 404.6

**COC=CC=N**

- C-O: [CH3] (methyl radical) + N=CC=C[O]; 255.4
- C-O: C[O] (methoxy radical) + [CH]=CC=N; 430.9
- C-C: [CH]=COC + [CH]=N; 443.2
- C-H: [CH2]OC=CC=N + [H] (hydrogen atom); 416.2
- C-H: CO[C]=CC=N + [H] (hydrogen atom); 462.5
- C-H: COC=[C]C=N + [H] (hydrogen atom); 460.5
- C-H: COC=C[C]=N + [H] (hydrogen atom); 401.6
- N-H: COC=CC=[N] + [H] (hydrogen atom); 382.5

**COC=CC=NC#N**

- C-O: [CH3] (methyl radical) + N#CN=CC=C[O]; 265.0
- C-O: C[O] (methoxy radical) + [CH]=CC=NC#N; 443.0
- C-C: [CH]=COC + [CH]=NC#N; 484.6
- C-N: COC=CC=[N] + [C]#N; 446.8
- C-H: [CH2]OC=CC=NC#N + [H] (hydrogen atom); 418.8
- C-H: CO[C]=CC=NC#N + [H] (hydrogen atom); 465.5
- C-H: COC=[C]C=NC#N + [H] (hydrogen atom); 476.3
- C-H: COC=C[C]=NC#N + [H] (hydrogen atom); 424.0

**COC=CC=NC(=O)OC**

- C-O: [CH3] (methyl radical) + COC(=O)N=CC=C[O]; 263.9
- C-O: C[O] (methoxy radical) + [CH]=CC=NC(=O)OC; 439.3
- C-C: [CH]=COC + [CH]=NC(=O)OC; 467.3
- C-N: COC=CC=[N] + CO[C]=O; 356.8
- C-O: COC=CC=N[C]=O + C[O] (methoxy radical); 340.5
- C-O: COC=CC=NC([O])=O + [CH3] (methyl radical); 361.2
- C-H: [CH2]OC=CC=NC(=O)OC + [H] (hydrogen atom); 416.4
- C-H: CO[C]=CC=NC(=O)OC + [H] (hydrogen atom); 464.3
- C-H: COC=[C]C=NC(=O)OC + [H] (hydrogen atom); 476.3
- C-H: COC=C[C]=NC(=O)OC + [H] (hydrogen atom); 422.5
- C-H: [CH2]OC(=O)N=CC=COC + [H] (hydrogen atom); 414.1